Electron affinities of radicals, calculated (gas phase, 298.15 K, ±0.5 kcal/mol)

radical	anion	electron affinity (kcal/mol)
CC(=O)[CH]Oc1ccnnc1	CC(=O)[CH-]Oc1ccnnc1	55.6
[CH2]C(=O)COc1ccnnc1	[CH2-]C(=O)COc1ccnnc1	59.5